Bond dissociation enthalpies (calculated, isolated molecules, 298.15 K, some bonds left out, from a machine-learned potential, ±2 kJ/mol)

**Cc1cccc(N=Cc2ccc(C=NO)cc2)c1**

| bond | radicals formed | bond dissociation enthalpy (kJ/mol) |
| --- | --- | --- |
| C-H | Cc1[c]c(N=Cc2ccc(C=NO)cc2)ccc1 + [H] | 478 |
| C-H | Cc1cccc(N=Cc2[c]cc(C=NO)cc2)c1 + [H] | 473 |
| C-H | Cc1[c]ccc(N=Cc2ccc(C=NO)cc2)c1 + [H] | 473 |
| C-H | Cc1cccc(N=Cc2c[c]c(C=NO)cc2)c1 + [H] | 473 |
| C-H | Cc1cc[c]c(N=Cc2ccc(C=NO)cc2)c1 + [H] | 472 |
| C-C | Cc1cccc(N=Cc2cc[c]cc2)c1 + [CH]=NO | 470 |
| C-H | Cc1c[c]cc(N=Cc2ccc(C=NO)cc2)c1 + [H] | 470 |
| C-C | [CH]=Nc1cccc(C)c1 + ON=Cc1cc[c]cc1 | 450 |
| C-C | [CH3] + ON=Cc1ccc(C=Nc2c[c]ccc2)cc1 | 432 |
| C-H | Cc1cccc(N=[C]c2ccc(C=NO)cc2)c1 + [H] | 412 |
| C-N | Cc1c[c]ccc1 + [N]=Cc1ccc(C=NO)cc1 | 390 |
| C-H | [CH2]c1cccc(N=Cc2ccc(C=NO)cc2)c1 + [H] | 376 |
| O-H | Cc1cccc(N=Cc2ccc(C=N[O])cc2)c1 + [H] | 347 |
| N-O | Cc1cccc(N=Cc2ccc(C=[N])cc2)c1 + [OH] | 264 |

**COC=CC(F)(F)F**

| bond | radicals formed | bond dissociation enthalpy (kJ/mol) |
| --- | --- | --- |
| C-F | COC=C[C](F)F + [F] | 500 |
| C-H | COC=[C]C(F)(F)F + [H] | 483 |
| C-C | [CH]=COC + F[C](F)F | 467 |
| C-H | CO[C]=CC(F)(F)F + [H] | 466 |
| C-O | C[O] + [CH]=CC(F)(F)F | 434 |
| C-H | [CH2]OC=CC(F)(F)F + [H] | 416 |
| C-O | [CH3] + [O]C=CC(F)(F)F | 288 |

**CC(O)C=CC(=O)c1ccccc1**

| bond | radicals formed | bond dissociation enthalpy (kJ/mol) |
| --- | --- | --- |
| C-H | CC(O)C=CC(=O)c1c[c]ccc1 + [H] | 473 |
| C-H | CC(O)C=CC(=O)c1cc[c]cc1 + [H] | 472 |
| C-H | CC(O)C=CC(=O)c1[c]cccc1 + [H] | 467 |
| C-H | CC(O)[C]=CC(=O)c1ccccc1 + [H] | 448 |
| O-H | CC([O])C=CC(=O)c1ccccc1 + [H] | 448 |
| C-H | CC(O)C=[C]C(=O)c1ccccc1 + [H] | 446 |
| C-H | [CH2]C(O)C=CC(=O)c1ccccc1 + [H] | 432 |
| C-C | C[CH]O + [CH]=CC(=O)c1ccccc1 | 414 |
| C-C | CC(O)C=C[C]=O + [c]1ccccc1 | 408 |
| C-C | [CH]=CC(C)O + O=[C]c1ccccc1 | 403 |
| C-O | C[CH]C=CC(=O)c1ccccc1 + [OH] | 322 |
| C-H | C[C](O)C=CC(=O)c1ccccc1 + [H] | 272 |
| C-C | [CH3] + O=C(C=C[CH]O)c1ccccc1 | 248 |